# Geometry, computed (gas phase, Å, at the energy minimum)

36
C11H17N3O3S2
H 1.633 0.502 1.966
C -2.879 1.717 0.500
H 0.846 2.744 1.234
O 3.142 -3.442 -0.413
C -0.840 1.690 2.036
C -0.538 -1.166 1.149
C -3.040 0.720 -0.646
H 0.412 -0.481 -0.633
H -2.710 0.759 2.443
C 2.907 -0.576 -4.134
H 2.649 -1.288 0.857
H -0.348 -1.185 2.225
H 2.106 0.949 0.328
C 0.684 -0.622 0.415
C 0.273 1.847 0.998
H -1.169 2.678 2.363
H -0.667 -2.198 0.828
S 2.000 -2.653 -0.717
N 1.767 -1.629 0.498
S 2.129 -2.048 -3.723
H -3.004 1.169 -1.635
C -2.082 0.934 1.568
H -0.426 1.203 2.924
C -1.834 -0.422 0.874
H 3.035 -0.257 -5.156
H -2.309 2.585 0.167
H -0.151 2.006 0.004
H -2.662 -1.087 1.152
H -3.837 2.072 0.875
O 0.754 -3.237 -1.081
O -1.935 -0.159 -0.523
N 3.325 0.132 -3.125
C 2.441 -1.616 -2.094
C 1.253 0.682 0.954
H -3.973 0.154 -0.547
N 3.050 -0.479 -1.932
SMILES: O=S(=O)(N[C@@H]1CCC[C@H]2CCO[C@H]2C1)c1nncs1

14
C6H6N2
N -0.200 -1.855 0.080
H -1.392 -0.203 -1.649
C 0.461 -0.786 0.308
C 1.751 -0.764 0.951
C -1.962 1.746 -1.158
H -2.170 -0.041 -0.095
H 3.783 -0.706 1.960
C 2.832 -0.727 1.487
C -1.456 0.431 -0.767
C -0.092 0.552 -0.097
H 0.314 -2.668 0.413
H -0.154 1.187 0.788
H 0.622 1.036 -0.765
N -2.337 2.797 -1.457
SMILES: C#CC(=N)CCC#N

24
C11H10O3
H 0.644 0.281 -2.365
O 1.638 3.784 0.678
C 2.516 2.418 2.466
H 0.802 -1.136 -0.352
C -1.612 -3.481 0.083
C -2.527 -1.492 -0.933
H 2.875 3.342 2.902
C 0.270 2.367 -1.548
C -0.361 -2.882 0.104
C -1.265 -0.899 -0.912
C -0.176 -1.591 -0.389
H -3.356 -0.933 -1.343
H -3.676 -3.228 -0.459
C -2.695 -2.775 -0.436
H -1.744 -4.483 0.464
C 0.108 0.882 -1.635
O 1.445 1.529 0.567
O -1.191 0.371 -1.408
H 3.339 1.727 2.302
H 0.048 3.310 -2.006
C 1.839 2.716 1.168
H 0.488 -3.415 0.509
H 1.808 1.936 3.137
C 0.785 1.653 -0.597
SMILES: CC(=O)OC1=C[C@@H]1Oc1ccccc1